Reaction enthalpies from bond strengths (calculated, isolated molecules, 298.15 K, bond dissociation enthalpies in kcal/mol, ±0.5 kcal/mol)

NC(=O)[SiH2]CCc1ccccc1 + hydrogen ([H][H]) → CC[SiH2]C(N)=O + benzene (c1ccccc1): ΔH -5.5 kcal/mol
  broken: C-C in NC(=O)[SiH2]CCc1ccccc1 101.8, H-H in hydrogen ([H][H]) 104.1
  formed: C-H in CC[SiH2]C(N)=O 98.8, C-H in benzene (c1ccccc1) 112.6